One bond to hydrogen stretched or pressed: calculated positions (Å) and forces (eV/Å, ±0.009); atoms in the order of the SMILES, hydrogens last

molecule                                 bond     relaxed length (Å)  length (Å)  force on H, away from its neighbour (eV/Å)  energy above the relaxed shape (eV)
FCc1cccnc1-c1ccco1                       C11–H20  1.076               0.990       4.008                                       0.158
CN(C)CC(=O)OC(=O)Cc1ccco1                C13–H27  1.075               0.946       6.933                                       0.396
C[Si](C)(C)[C@H]1C(=O)NC(=O)[C@@H]1CC#N  C12–H27  1.090               1.418       -4.423                                      0.981

**FCc1cccnc1-c1ccco1**

F1: at (0.356, 2.304, 2.493); force (0.002, -0.009, -0.006)
C2: at (-0.163, 1.231, 1.784); force (-0.008, 0.004, -0.006)
C3: at (0.620, 1.032, 0.512); force (-0.015, 0.007, 0.043)
C4: at (1.683, 1.881, 0.226); force (0.024, 0.003, -0.021)
C5: at (2.412, 1.707, -0.941); force (-0.010, 0.012, 0.029)
C6: at (2.048, 0.675, -1.794); force (0.006, 0.000, -0.017)
N7: at (1.039, -0.153, -1.546); force (-0.022, -0.010, -0.008)
C8: at (0.333, 0.016, -0.417); force (0.003, -0.005, -0.007)
C9: at (-0.745, -0.955, -0.265); force (0.000, 0.010, 0.025)
C10: at (-1.136, -1.990, -1.060); force (0.016, 0.056, 0.056)
C11: at (-2.246, -2.601, -0.406); force (2.027, 3.054, 1.223)
C12: at (-2.450, -1.897, 0.734); force (0.084, 0.047, -0.041)
O13: at (-1.545, -0.888, 0.840); force (0.004, 0.000, 0.002)
H14: at (-0.108, 0.356, 2.428); force (-0.002, 0.008, -0.007)
H15: at (-1.209, 1.449, 1.580); force (0.011, -0.007, 0.001)
H16: at (1.930, 2.669, 0.921); force (-0.004, -0.003, -0.004)
H17: at (3.241, 2.355, -1.183); force (0.003, 0.002, -0.007)
H18: at (2.586, 0.502, -2.717); force (0.009, -0.003, 0.001)
H19: at (-0.673, -2.263, -1.990); force (0.002, -0.005, -0.013)
H20: at (-2.772, -3.382, -0.712); force (-2.120, -3.164, -1.250)
H21: at (-3.157, -1.977, 1.539); force (-0.011, 0.000, 0.006)

**CN(C)CC(=O)OC(=O)Cc1ccco1**

C1: at (2.223, 0.533, 0.371); force (0.008, 0.009, 0.007)
N2: at (1.196, 0.110, -0.561); force (-0.003, 0.021, 0.007)
C3: at (0.693, 1.227, -1.342); force (-0.010, 0.009, 0.002)
C4: at (1.659, -0.952, -1.424); force (0.019, -0.006, -0.030)
C5: at (0.505, -1.738, -2.009); force (-0.019, -0.042, -0.070)
O6: at (0.470, -2.194, -3.109); force (0.005, 0.035, 0.080)
O7: at (-0.618, -1.843, -1.198); force (0.013, 0.006, -0.008)
C8: at (-0.448, -2.040, 0.144); force (-0.004, -0.004, -0.016)
O9: at (0.519, -2.563, 0.618); force (0.001, -0.002, 0.006)
C10: at (-1.672, -1.608, 0.914); force (-0.002, -0.007, -0.011)
C11: at (-1.711, -0.139, 1.142); force (-0.001, -0.001, -0.013)
C12: at (-1.307, 0.640, 2.176); force (-0.029, 0.012, -0.049)
C13: at (-1.616, 1.990, 1.806); force (-1.057, -5.633, -3.636)
C14: at (-2.184, 1.919, 0.579); force (0.015, -0.085, 0.014)
O15: at (-2.249, 0.629, 0.155); force (-0.007, -0.025, -0.023)
H16: at (3.112, 0.943, -0.131); force (-0.006, -0.002, -0.004)
H17: at (1.814, 1.301, 1.025); force (0.001, -0.006, -0.003)
H18: at (2.526, -0.316, 0.982); force (0.003, -0.006, 0.006)
H19: at (-0.125, 0.893, -1.980); force (-0.003, -0.001, -0.004)
H20: at (0.306, 1.991, -0.670); force (0.008, -0.010, -0.007)
H21: at (1.472, 1.672, -1.978); force (-0.001, -0.003, 0.007)
H22: at (2.258, -0.600, -2.275); force (-0.012, -0.004, 0.018)
H23: at (2.261, -1.653, -0.847); force (-0.001, 0.000, 0.001)
H24: at (-2.561, -1.916, 0.366); force (0.002, 0.001, 0.001)
H25: at (-1.642, -2.116, 1.873); force (0.000, -0.008, 0.013)
H26: at (-0.850, 0.295, 3.086); force (-0.003, 0.002, -0.006)
H27: at (-1.469, 2.776, 2.312); force (1.086, 5.750, 3.719)
H28: at (-2.584, 2.654, -0.094); force (-0.002, -0.002, -0.002)

**C[Si](C)(C)[C@H]1C(=O)NC(=O)[C@@H]1CC#N**

C1: at (2.855, -0.066, 0.645); force (0.015, 0.005, 0.002)
Si2: at (1.044, 0.278, 0.864); force (-0.003, 0.010, -0.012)
C3: at (0.342, -0.661, 2.316); force (-0.004, -0.016, -0.010)
C4: at (0.713, 2.104, 1.031); force (-0.008, -0.004, -0.011)
C5: at (0.119, -0.337, -0.692); force (0.019, 0.016, 0.051)
C6: at (0.202, -1.837, -0.772); force (-0.038, 0.010, -0.023)
O7: at (1.181, -2.528, -0.906); force (0.024, -0.011, 0.002)
N8: at (-1.089, -2.341, -0.628); force (-0.006, 0.024, 0.012)
C9: at (-2.072, -1.379, -0.577); force (0.017, -0.035, -0.010)
O10: at (-3.257, -1.579, -0.489); force (-0.023, 0.013, 0.009)
C11: at (-1.386, -0.023, -0.687); force (0.119, -0.181, -0.344)
C12: at (-1.893, 0.673, -1.955); force (0.848, -1.915, -2.788)
C13: at (-1.276, 1.989, -2.110); force (0.012, -0.312, -0.221)
N14: at (-0.752, 3.016, -2.204); force (-0.002, 0.026, 0.026)
H15: at (3.024, -1.119, 0.426); force (-0.001, -0.004, 0.003)
H16: at (3.266, 0.520, -0.179); force (-0.003, -0.001, 0.001)
H17: at (3.409, 0.195, 1.548); force (-0.005, 0.001, -0.004)
H18: at (0.550, -1.729, 2.233); force (-0.001, 0.004, 0.000)
H19: at (-0.739, -0.532, 2.403); force (0.000, 0.001, 0.002)
H20: at (0.788, -0.308, 3.246); force (0.004, 0.002, 0.016)
H21: at (1.010, 2.647, 0.133); force (-0.002, -0.004, 0.009)
H22: at (1.281, 2.505, 1.872); force (-0.001, 0.002, 0.003)
H23: at (-0.340, 2.322, 1.215); force (0.009, 0.000, 0.000)
H24: at (0.636, 0.089, -1.556); force (-0.023, -0.003, 0.005)
H25: at (-1.286, -3.329, -0.612); force (-0.002, 0.017, -0.004)
H26: at (-1.696, 0.569, 0.175); force (-0.036, 0.073, -0.018)
H27: at (-1.584, -0.106, -3.099); force (-0.966, 2.450, 3.553)
H28: at (-2.976, 0.783, -1.908); force (0.058, -0.170, -0.249)